Conformers (computed, gas phase, atoms numbered as in the SMILES, hydrogens last, machine-learned potential, ±0.4 kJ/mol)

**Cc1ccc(OC(=O)CC(=O)O)cc1**

| conformer | shape | relative energy (kJ/mol) |
| --- | --- | --- |
| 1 | C4-C5-O6-C7 -91°; C5-O6-C7-O8 0°; O6-C7-C9-C10 179°; C7-C9-C10-O11 -179°; C9-C10-O12-H22 0°; hydrogen bond O12-H···O8 1.75 Å | 0.00 |
| 2 | C4-C5-O6-C7 70°; C5-O6-C7-O8 8°; O6-C7-C9-C10 79°; C7-C9-C10-O11 3°; C9-C10-O12-H22 -179° | 0.33 |
| 3 | C4-C5-O6-C7 66°; C5-O6-C7-O8 8°; O6-C7-C9-C10 79°; C7-C9-C10-O11 5°; C9-C10-O12-H22 -179° | 0.45 |
| 4 | C4-C5-O6-C7 62°; C5-O6-C7-O8 3°; O6-C7-C9-C10 52°; C7-C9-C10-O11 -131°; C9-C10-O12-H22 180° | 2.90 |
| 5 | C4-C5-O6-C7 62°; C5-O6-C7-O8 0°; O6-C7-C9-C10 180°; C7-C9-C10-O11 98°; C9-C10-O12-H22 176° | 3.28 |

**C=C(C)/C=C/C=C/C=C/c1ccncc1**

| conformer | shape | relative energy (kJ/mol) |
| --- | --- | --- |
| 1 | C1-C2-C4-C5 -180°; C4-C5-C6-C7 180°; C6-C7-C8-C9 -179°; C8-C9-C10-C11 5° | 0.00 |
| 2 | C1-C2-C4-C5 31°; C4-C5-C6-C7 -180°; C6-C7-C8-C9 -179°; C8-C9-C10-C11 -3° | 13.26 |
| 3 | C1-C2-C4-C5 180°; C4-C5-C6-C7 -21°; C6-C7-C8-C9 179°; C8-C9-C10-C11 180° | 13.49 |
| 4 | C1-C2-C4-C5 -180°; C4-C5-C6-C7 20°; C6-C7-C8-C9 -178°; C8-C9-C10-C11 -169° | 13.69 |
| 5 | C1-C2-C4-C5 31°; C4-C5-C6-C7 -180°; C6-C7-C8-C9 17°; C8-C9-C10-C11 -179° | 27.33 |

**C=C(C)/C=C/C=C\C=C/c1ccncc1**

| conformer | shape | relative energy (kJ/mol) |
| --- | --- | --- |
| 1 | C1-C2-C4-C5 -180°; C4-C5-C6-C7 -178°; C6-C7-C8-C9 -175°; C8-C9-C10-C11 39° | 0.00 |
| 2 | C1-C2-C4-C5 180°; C4-C5-C6-C7 -172°; C6-C7-C8-C9 46°; C8-C9-C10-C11 -155° | 7.53 |
| 3 | C1-C2-C4-C5 -179°; C4-C5-C6-C7 35°; C6-C7-C8-C9 -167°; C8-C9-C10-C11 34° | 10.97 |
| 4 | C1-C2-C4-C5 32°; C4-C5-C6-C7 178°; C6-C7-C8-C9 174°; C8-C9-C10-C11 143° | 13.24 |